**Reaction enthalpies from bond strengths, computed (isolated molecules, 298.15 K, bond dissociation enthalpies in kcal/mol, ±0.5 kcal/mol)**

CC=CC1CCC1 + CCl (chloromethane) → CC=CC + ClC1CCC1 (chlorocyclobutane): ΔH -2.9 kcal/mol
  broken: C-C in CC=CC1CCC1 102.1, C-Cl in CCl (chloromethane) 83.6
  formed: C-C in CC=CC 101.4, C-Cl in ClC1CCC1 (chlorocyclobutane) 87.2

CC(=O)c1cc(S)no1 + O (water) → O=C(O)c1cc(S)no1 + C (methane): ΔH -6.9 kcal/mol
  broken: C-C in CC(=O)c1cc(S)no1 89.0, O-H in O (water) 118.6
  formed: C-O in O=C(O)c1cc(S)no1 109.8, C-H in C (methane) 104.7

Cc1ncc(N)cn1 + C (methane) → CC (ethane) + Nc1cncnc1: ΔH 7.7 kcal/mol
  broken: C-C in Cc1ncc(N)cn1 103.0, C-H in C (methane) 104.7
  formed: C-C in CC (ethane) 90.0, C-H in Nc1cncnc1 110.0